Computed binding of pairs of molecules (gas phase, best geometry found, against the relaxed molecules far apart, from a machine-learned potential, ±0.1 kcal/mol)

pair: binding energy (kcal/mol)
C[C@@H](C=O)CF with CC(=O)O (acetic acid): 8.8
CSC (dimethyl sulfide) with [H][H] (hydrogen): 1.1
CC(=N)OCCl with F (hydrogen fluoride): 11.8